Computed acidities (gas phase, 298.15 K, ±0.4 kcal/mol)

3-(2-hydroxyethyl)pyridine, OCCc1cccnc1

| ion formed | atom | deprotonation enthalpy (kcal/mol) |
| --- | --- | --- |
| [O-]CCc1cccnc1 | O | 366.8 |

CC#CC=NO

| ion formed | atom | deprotonation enthalpy (kcal/mol) |
| --- | --- | --- |
| CC#CC=N[O-] | O | 355.6 |

CCCC(=N)N

| ion formed | atom | deprotonation enthalpy (kcal/mol) |
| --- | --- | --- |
| CCCC(=N)[NH-] | N | 365.8 |

O=C1OC(Br)CC1O

| ion formed | atom | deprotonation enthalpy (kcal/mol) |
| --- | --- | --- |
| O=C1OC(Br)CC1[O-] | O | 353.6 |
| O=C1OC(Br)C[C-]1O | C | 357.3 |

CS(=O)CP(=O)(O)O

| ion formed | atom | deprotonation enthalpy (kcal/mol) |
| --- | --- | --- |
| CS(=O)CP(=O)([O-])O | O | 325.7 |
| CS(=O)[CH-]P(=O)(O)O | C | 346.2 |

CON(Cl)C(=O)O

| ion formed | atom | deprotonation enthalpy (kcal/mol) |
| --- | --- | --- |
| CON(Cl)C(=O)[O-] | O | 328.6 |

C=CCC(C)(C)S

| ion formed | atom | deprotonation enthalpy (kcal/mol) |
| --- | --- | --- |
| C=CCC(C)(C)[S-] | S | 349.9 |